**Calculated enthalpies of homolysis (gas phase, 298.15 K, ±0.5 kcal/mol)**

[N-]=[N+]=CCOC(F)(F)F

bond: radicals formed, enthalpy of homolysis (kcal/mol)
C-C: [CH]=[N+]=[N-] + [CH2]OC(F)(F)F, 87.2
C-O: [CH2]C=[N+]=[N-] + [O]C(F)(F)F, 80.7
C-O: [N-]=[N+]=CC[O] + F[C](F)F, 104.1
C-F: [N-]=[N+]=CCO[C](F)F + [F], 128.0
C-H: [N-]=[N+]=[C]COC(F)(F)F + [H], 98.0
C-H: [N-]=[N+]=C[CH]OC(F)(F)F + [H], 78.5

[N-]=[N+]=CC[N+](=O)[O-]

C-C: [CH]=[N+]=[N-] + [CH2][N+](=O)[O-], 86.4
C-H: [N-]=[N+]=[C]C[N+](=O)[O-] + [H], 99.1
C-H: [N-]=[N+]=C[CH][N+](=O)[O-] + [H], 79.4
C-N: [CH2]C=[N+]=[N-] + O=[N+][O-], 42.9

[N-]=[N+]=CCc1ccc(C(F)(F)F)cc1

C-C: [CH]=[N+]=[N-] + [CH2]c1ccc(C(F)(F)F)cc1, 73.2
C-C: [CH2]C=[N+]=[N-] + FC(F)(F)c1cc[c]cc1, 84.4
C-C: [N-]=[N+]=CCc1cc[c]cc1 + F[C](F)F, 110.8
C-F: [N-]=[N+]=CCc1ccc([C](F)F)cc1 + [F], 119.4
C-H: [N-]=[N+]=[C]Cc1ccc(C(F)(F)F)cc1 + [H], 95.8
C-H: [N-]=[N+]=C[CH]c1ccc(C(F)(F)F)cc1 + [H], 74.1
C-H: [N-]=[N+]=CCc1[c]cc(C(F)(F)F)cc1 + [H], 113.2
C-H: [N-]=[N+]=CCc1c[c]c(C(F)(F)F)cc1 + [H], 114.0

[N-]=[N+]=CCc1ccc(Cl)cc1

C-C: [CH]=[N+]=[N-] + [CH2]c1ccc(Cl)cc1, 73.0
C-C: [CH2]C=[N+]=[N-] + Clc1cc[c]cc1, 84.6
C-Cl: [N-]=[N+]=CCc1cc[c]cc1 + [Cl], 97.1
C-H: [N-]=[N+]=[C]Cc1ccc(Cl)cc1 + [H], 95.6
C-H: [N-]=[N+]=C[CH]c1ccc(Cl)cc1 + [H], 75.9
C-H: [N-]=[N+]=CCc1[c]cc(Cl)cc1 + [H], 112.8
C-H: [N-]=[N+]=CCc1c[c]c(Cl)cc1 + [H], 114.4

[N-]=[N+]=CCc1cccs1

C-C: [CH]=[N+]=[N-] + [CH2]c1cccs1, 70.6
C-C: [CH2]C=[N+]=[N-] + [c]1cccs1, 89.0
C-H: [N-]=[N+]=[C]Cc1cccs1 + [H], 95.9
C-H: [N-]=[N+]=C[CH]c1cccs1 + [H], 72.2
C-H: [N-]=[N+]=CCc1[c]ccs1 + [H], 115.5
C-H: [N-]=[N+]=CCc1c[c]cs1 + [H], 115.2
C-H: [N-]=[N+]=CCc1cc[c]s1 + [H], 117.6

C#CC(N)C[Si](C)(C)C

C-C: [C]#C + C[Si](C)(C)C[CH]N, 116.3
C-N: C#C[CH]C[Si](C)(C)C + [NH2], 72.2
C-C: C#C[CH]N + [CH2][Si](C)(C)C, 69.9
C-Si: C#CC([CH2])N + C[Si](C)C, 92.0
C-Si: C#CC(N)C[Si](C)C + [CH3], 92.7
C-H: [C]#CC(N)C[Si](C)(C)C + [H], 132.5
C-H: C#C[C](N)C[Si](C)(C)C + [H], 79.2
N-H: C#CC([NH])C[Si](C)(C)C + [H], 101.7
C-H: C#CC(N)[CH][Si](C)(C)C + [H], 98.6
C-H: C#CC(N)C[Si]([CH2])(C)C + [H], 101.2

C#CCC(N)C#N

C-C: [C]#C + [CH2]C(N)C#N, 126.0
C-C: C#C[CH2] + N#C[CH]N, 62.7
C-N: C#CC[CH]C#N + [NH2], 79.5
C-C: C#CC[CH]N + [C]#N, 111.4
C-H: [C]#CCC(N)C#N + [H], 133.7
C-H: C#C[CH]C(N)C#N + [H], 91.9
C-H: C#CC[C](N)C#N + [H], 83.1
N-H: C#CCC([NH])C#N + [H], 103.3

C#CCC(N)CC

C-C: [C]#C + [CH2]C(N)CC, 126.6
C-C: C#C[CH2] + CC[CH]N, 73.3
C-N: C#CC[CH]CC + [NH2], 87.8
C-C: C#CC[CH]N + [CH2]C, 82.9
C-C: C#CCC([CH2])N + [CH3], 90.0
C-H: [C]#CCC(N)CC + [H], 133.1
C-H: C#C[CH]C(N)CC + [H], 90.3
C-H: C#CC[C](N)CC + [H], 92.2
N-H: C#CCC([NH])CC + [H], 101.3
C-H: C#CCC(N)[CH]C + [H], 99.5
C-H: C#CCC(N)C[CH2] + [H], 101.1